Molecules in contact, calculated (isolated molecules, best geometry found, against the relaxed molecules far apart, ±0.1 kcal/mol)

pair	energy gained on contact (kcal/mol)
OC(S)S with uracil (O=c1cc[nH]c(=O)[nH]1)	10.7
CSCCN with dimethyl sulfide (CSC)	3.2
pyrrole (c1cc[nH]c1) with cyclopentadiene (C1=CCC=C1)	5.2
NC(=O)NCCl with ethylene (C=C)	4.1
OC[C@@H]1C=CC1 with dimethyl ether (COC)	5.8
F/C=C/C[SiH3] with tetrahydrofuran (C1CCOC1)	5.0